A relaxed molecule, calculated positions (Å). Atoms in no particular order

atom x y z
H1 -0.271 -0.649 -1.434
S2 1.460 -1.231 0.195
H3 -0.914 1.622 -0.471
H4 -0.856 -2.037 0.523
H5 0.424 1.479 0.684
H6 0.758 1.665 -1.038
C7 0.084 1.211 -0.315
C8 -0.284 -1.136 0.690
C9 0.057 -0.284 -0.469
H10 -0.459 -0.640 1.634

Bonds of each atom but hydrogen, with their lengths:
S2: C8 1.815, C9 1.818
C7: H3 1.091, H5 1.089, H6 1.088, C9 1.503
C8: S2 1.815, H4 1.080, C9 1.478, H10 1.081
C9: H1 1.083, S2 1.818, C7 1.503, C8 1.478

SMILES: C[C@@H]1CS1

Atoms in the order of the SMILES: C7, C9, C8, S2